Geometry of COC(=O)O[C@@H]1C[C@H](O)C[C@@]1(O)OC, C8H14O6 (computed, isolated molecules, Å, at the energy minimum)

28
COC(=O)O[C@@H]1C[C@H](O)C[C@@]1(O)OC
H -0.8226 2.9176 1.6406
O 0.4886 -0.4510 -1.0710
C -0.4423 0.1981 -0.1944
H -0.3712 0.7219 3.1277
H 0.2781 -2.1598 3.0103
H -1.8062 0.7508 2.0768
O -0.7178 0.2800 -2.8348
H 1.5891 -0.9004 0.7150
H -1.1325 -3.1414 2.5588
C -0.2581 1.7154 -0.1027
C -0.2041 2.0553 1.4057
O -0.8035 -1.5741 1.3359
H -1.3679 -1.5646 3.3363
H 0.6746 2.0200 -0.5738
H 1.6257 1.5957 1.7871
C -0.7461 -2.1308 2.6406
O 1.1498 -0.9699 -3.0558
H -1.4495 -0.0768 -0.4973
O 1.2074 -0.4226 1.4603
H 1.7761 -1.4976 -4.8930
C 0.2136 -0.3209 -2.3706
H 1.0188 0.1175 -4.8197
H 0.0040 -1.3349 -4.7480
C 0.9665 -0.9116 -4.4755
C -0.1827 -0.3327 1.2163
H -1.0708 2.2289 -0.6106
C -0.7156 0.7872 2.0986
O 1.0988 2.4008 1.8371

Rotational constants (GHz): 1.095, 0.436, 0.364